Computed reaction enthalpies from bond strengths (isolated molecules, 298.15 K, bond dissociation enthalpies in kcal/mol, machine-learned potential, ±0.6 kcal/mol)

N#CC(N)Cc1ccc(Cl)cc1 + CCl → C + N#CC(N)C(Cl)c1ccc(Cl)cc1: ΔH -3.4 kcal/mol
  broken: H-C in N#CC(N)Cc1ccc(Cl)cc1 92.1, C-Cl in CCl 83.6
  formed: H-C in C 104.7, C-Cl in N#CC(N)C(Cl)c1ccc(Cl)cc1 74.4